Distorted molecules: computed positions (Å), displacements from the relaxed shape (Å), forces (eV/Å, ±0.009) and work on the way back, half of force times distance (eV); atoms in the order of the SMILES, hydrogens last

COC(=O)[C@H](Br)CC(C)(C)C

{"atoms": ["C", "O", "C", "O", "C", "Br", "C", "C", "C", "C", "C", "H", "H", "H", "H", "H", "H", "H", "H", "H", "H", "H", "H", "H", "H", "H"],
 "positions": [[0.099, -0.471, -3.732], [-0.414, 0.291, -2.726], [0.486, 0.495, -1.792], [1.621, 0.202, -1.784], [-0.117, 1.435, -0.627], [0.386, 3.192, -1.192], [0.48, 1.064, 0.735], [-0.061, -0.203, 1.393], [-1.587, 0.022, 1.694], [0.623, -0.411, 2.634], [-0.047, -1.389, 0.531], [0.851, 0.063, -4.306], [0.485, -1.46, -3.491], [-0.717, -0.551, -4.579], [-1.141, 1.368, -0.64], [1.55, 0.926, 0.681], [0.347, 1.971, 1.317], [-2.014, -0.759, 2.241], [-1.613, 0.966, 2.344], [-2.194, 0.157, 0.881], [1.752, -0.654, 2.538], [0.677, 0.429, 3.341], [0.332, -1.273, 3.219], [-0.64, -1.272, -0.389], [1.036, -1.613, 0.224], [-0.336, -2.354, 1.14]],
 "displacements": [[0.004, -0.002, 0.075], [-0.017, 0.009, -0.036], [-0.035, -0.037, -0.043], [-0.037, 0.061, 0.007], [-0.057, 0.059, 0.009], [0.007, -0.029, -0.063], [-0.03, 0.013, 0.004], [0.042, -0.014, -0.016], [-0.02, -0.041, -0.069], [-0.06, 0.015, -0.064], [-0.048, 0.045, 0.001], [-0.051, -0.009, -0.012], [0.021, -0.024, -0.016], [0.033, 0.035, -0.105], [0.003, 0.026, 0.033], [-0.037, 0.006, 0.063], [-0.002, 0.06, -0.065], [-0.038, 0.033, -0.061], [0.058, 0.022, -0.054], [-0.011, -0.054, 0.007], [0.02, -0.027, 0.056], [0.046, -0.017, -0.012], [0.056, 0.008, -0.021], [-0.018, 0.08, -0.027], [0.007, -0.001, 0.01], [0.008, -0.047, 0.054]],
 "forces": [[-1.086, -0.914, -5.335], [-0.78, -0.074, 0.955], [-1.939, 3.278, 3.069], [2.01, -1.255, -0.524], [3.068, -2.294, -1.008], [0.019, 0.54, 0.04], [0.132, 0.477, -0.702], [-3.706, 1.629, -0.995], [2.53, 2.563, 2.652], [4.188, -0.753, 3.017], [2.244, -3.3, -0.546], [0.534, 0.093, 0.46], [-0.229, 0.139, 0.473], [1.14, -0.235, 2.019], [-2.358, 0.102, -0.027], [0.463, 0.147, -0.542], [-0.243, -0.2, 0.704], [-0.366, -1.344, 1.029], [-0.396, -1.192, -0.799], [-1.179, 0.514, -2.316], [-1.475, 0.452, -0.523], [-0.559, 0.064, -0.396], [-0.774, -0.251, -0.008], [0.041, -0.305, 0.473], [-1.365, 0.237, 0.105], [0.082, 1.883, -1.274]],
 "work": [[0.201], [0.011], [0.093], [0.077], [0.16], [0.009], [0.0], [0.081], [0.169], [0.228], [0.128], [0.017], [0.008], [0.091], [0.003], [0.025], [0.029], [0.047], [0.003], [0.015], [0.035], [0.011], [0.023], [0.019], [0.004], [0.078]]}

Sum of the work: 1.566 eV. Energy above the relaxed shape: 1.558 eV

FC(F)(F)Oc1ccc(OC(F)(F)F)o1

{"atoms": ["F", "C", "F", "F", "O", "C", "C", "C", "C", "O", "C", "F", "F", "F", "O", "H", "H"],
 "positions": [[1.103, -3.499, 0.35], [1.99, -2.631, -0.011], [2.199, -2.651, -1.285], [3.218, -3.157, 0.541], [1.925, -1.442, 0.565], [0.819, -0.756, 0.172], [-0.233, -0.978, -0.638], [-1.025, 0.229, -0.563], [-0.356, 1.032, 0.285], [-0.522, 2.279, 0.8], [-1.626, 2.963, 0.411], [-1.653, 3.161, -0.903], [-1.596, 4.127, 1.018], [-2.747, 2.332, 0.744], [0.776, 0.463, 0.754], [-0.439, -1.861, -1.214], [-1.946, 0.438, -1.073]],
 "displacements": [[0.0, 0.0, 0.0], [-0.111, 0.048, -0.051], [0.0, 0.0, 0.0], [0.0, 0.0, 0.0], [0.0, 0.0, 0.0], [0.0, 0.0, 0.0], [0.0, 0.0, 0.0], [0.0, 0.0, 0.0], [0.0, 0.0, 0.0], [0.0, 0.0, 0.0], [0.0, 0.0, 0.0], [0.0, 0.0, 0.0], [0.0, 0.0, 0.0], [0.0, 0.0, 0.0], [0.0, 0.0, 0.0], [0.0, 0.0, 0.0], [0.0, 0.0, 0.0]],
 "forces": [[-1.419, -0.121, -0.186], [5.436, -2.564, 2.353], [-0.768, 0.388, -1.162], [-1.852, 0.814, -0.824], [-1.109, 0.758, -0.362], [-0.213, 0.765, 0.266], [0.019, -0.042, -0.016], [-0.046, 0.002, -0.024], [0.019, 0.069, 0.053], [0.028, -0.059, -0.02], [-0.064, 0.049, -0.01], [0.01, -0.01, 0.014], [0.019, -0.013, -0.005], [0.009, -0.013, -0.004], [-0.066, -0.026, -0.068], [-0.022, 0.008, -0.017], [0.019, -0.007, 0.011]],
 "work": [[0.0], [0.423], [0.0], [0.0], [0.0], [0.0], [0.0], [0.0], [0.0], [0.0], [0.0], [0.0], [0.0], [0.0], [0.0], [0.0], [0.0]]}

Sum of the work: 0.423 eV. Energy above the relaxed shape: 0.458 eV

C=CC/C=C(/C)OC(F)(F)F

{"atoms": ["C", "C", "C", "C", "C", "C", "O", "C", "F", "F", "F", "H", "H", "H", "H", "H", "H", "H", "H", "H"],
 "positions": [[-3.247, 1.403, 1.213], [-2.196, 0.873, 0.448], [-1.347, -0.335, 0.722], [0.092, 0.044, 0.897], [1.105, -0.348, 0.128], [2.537, 0.024, 0.305], [0.817, -1.282, -0.884], [1.246, -1.019, -2.129], [1.032, 0.249, -2.485], [0.591, -1.808, -2.962], [2.552, -1.255, -2.289], [-3.426, 0.771, 2.155], [-3.758, 2.175, 1.001], [-1.965, 1.423, -0.459], [-1.708, -0.826, 1.628], [-1.436, -1.047, -0.097], [0.337, 0.705, 1.719], [2.634, 0.656, 1.184], [3.151, -0.866, 0.435], [2.922, 0.571, -0.555]],
 "displacements": [[-0.071, 0.106, -0.029], [0.0, 0.0, 0.0], [0.0, 0.0, 0.0], [0.0, 0.0, 0.0], [0.0, 0.0, 0.0], [0.0, 0.0, 0.0], [0.0, 0.0, 0.0], [0.0, 0.0, 0.0], [0.0, 0.0, 0.0], [0.0, 0.0, 0.0], [0.0, 0.0, 0.0], [0.0, 0.0, 0.0], [0.0, 0.0, 0.0], [0.0, 0.0, 0.0], [0.0, 0.0, 0.0], [0.0, 0.0, 0.0], [0.0, 0.0, 0.0], [0.0, 0.0, 0.0], [0.0, 0.0, 0.0], [0.0, 0.0, 0.0]],
 "forces": [[6.318, -8.845, 1.834], [-2.429, 1.988, 0.885], [-0.314, 0.125, 0.265], [0.061, 0.05, 0.003], [-0.051, -0.014, 0.001], [0.008, 0.025, 0.036], [-0.011, -0.008, 0.009], [0.001, 0.026, -0.028], [-0.002, -0.014, 0.005], [-0.004, -0.003, 0.007], [0.007, -0.002, 0.004], [-0.199, 1.395, -1.32], [-3.511, 5.388, -1.558], [0.177, -0.099, -0.115], [0.006, -0.019, 0.015], [-0.038, 0.026, -0.018], [-0.011, -0.005, -0.007], [0.0, -0.013, -0.013], [0.0, 0.003, -0.008], [-0.008, -0.003, 0.001]],
 "work": [[0.72], [0.0], [0.0], [0.0], [0.0], [0.0], [0.0], [0.0], [0.0], [0.0], [0.0], [0.0], [0.0], [0.0], [0.0], [0.0], [0.0], [0.0], [0.0], [0.0]]}

Sum of the work: 0.720 eV. Energy above the relaxed shape: 0.665 eV

C=CC[C@H]1CCC=C1CC#N

{"atoms": ["C", "C", "C", "C", "C", "C", "C", "C", "C", "C", "N", "H", "H", "H", "H", "H", "H", "H", "H", "H", "H", "H", "H", "H"],
 "positions": [[-2.25, 2.5, -1.171], [-1.181, 1.803, -1.524], [-0.866, 0.392, -1.122], [0.379, 0.287, -0.237], [0.294, 1.107, 1.028], [1.065, 0.282, 2.085], [1.112, -1.103, 1.47], [0.668, -1.11, 0.296], [0.606, -2.273, -0.717], [1.01, -3.485, -0.06], [1.361, -4.441, 0.458], [-3.027, 2.041, -0.581], [-2.448, 3.484, -1.535], [-0.414, 2.243, -2.151], [-0.813, -0.241, -1.998], [-1.736, 0.02, -0.474], [1.209, 0.679, -0.852], [-0.741, 1.149, 1.368], [0.662, 2.133, 0.94], [0.698, 0.36, 3.094], [2.158, 0.697, 2.165], [1.443, -1.994, 2.062], [-0.422, -2.396, -1.066], [1.217, -2.123, -1.572]],
 "displacements": [[0.016, 0.003, 0.031], [-0.002, 0.002, 0.004], [0.04, -0.005, -0.034], [0.009, -0.012, 0.012], [-0.007, 0.003, -0.034], [-0.052, -0.017, -0.002], [0.019, -0.011, -0.047], [-0.021, -0.016, 0.051], [0.001, 0.001, -0.039], [-0.033, 0.033, -0.011], [-0.03, 0.052, -0.006], [0.018, -0.023, 0.007], [-0.04, -0.029, 0.007], [0.002, -0.024, -0.008], [-0.002, 0.001, -0.027], [0.015, -0.003, 0.029], [0.001, 0.029, 0.015], [0.001, 0.006, -0.014], [0.018, 0.004, -0.005], [0.001, 0.006, 0.003], [0.01, 0.039, 0.01], [0.029, -0.024, 0.002], [-0.005, 0.017, -0.032], [-0.004, -0.021, -0.007]],
 "forces": [[-0.382, -0.466, -0.009], [0.77, -0.382, -0.232], [-1.786, -0.11, 1.797], [0.002, 0.199, -0.881], [-0.155, 0.135, 1.205], [2.736, 0.927, -0.653], [1.505, -0.673, 6.221], [-1.211, -0.032, -6.635], [-1.0, 0.684, 1.638], [-0.206, 0.46, -0.662], [0.478, -1.378, 0.825], [-0.061, -0.038, 0.184], [0.106, 0.495, -0.095], [-0.036, 0.288, -0.096], [0.165, -0.188, -0.239], [0.925, 0.291, -0.953], [0.122, -0.47, 0.193], [-0.16, 0.13, -0.176], [-0.105, -0.234, -0.07], [-0.435, -0.2, 0.257], [-1.669, -0.778, -0.159], [-0.285, 0.896, -0.725], [0.055, 0.038, -0.019], [0.629, 0.406, -0.719]],
 "work": [[0.004], [0.002], [0.066], [0.006], [0.02], [0.078], [0.128], [0.156], [0.032], [-0.015], [0.045], [-0.001], [0.01], [0.003], [-0.003], [0.007], [0.005], [-0.002], [0.001], [0.0], [0.024], [0.016], [0.0], [0.003]]}

Sum of the work: 0.588 eV. Energy above the relaxed shape: 0.584 eV

N[C@H](CC=O)C(=O)O

{"atoms": ["N", "C", "C", "C", "O", "C", "O", "O", "H", "H", "H", "H", "H", "H", "H"],
 "positions": [[-0.391, 0.304, -1.511], [0.607, 0.079, -0.514], [0.372, -1.066, 0.405], [-0.835, -1.126, 1.278], [-1.719, -0.276, 1.05], [0.653, 1.367, 0.414], [1.191, 1.39, 1.485], [0.303, 2.491, -0.273], [-1.344, 0.162, -1.15], [-0.226, -0.34, -2.215], [1.578, -0.014, -0.947], [1.137, -1.192, 1.128], [0.263, -2.072, -0.144], [-1.042, -1.842, 1.983], [-0.211, 2.111, -1.127]],
 "displacements": [[0.063, 0.008, -0.012], [0.057, -0.011, -0.054], [0.012, 0.051, -0.042], [0.092, -0.05, 0.056], [0.072, -0.026, 0.009], [-0.028, 0.006, 0.026], [-0.003, 0.027, 0.011], [0.073, 0.028, -0.065], [0.035, 0.047, -0.02], [0.069, -0.036, 0.08], [0.061, -0.007, 0.009], [-0.042, -0.014, -0.038], [-0.112, -0.026, -0.014], [0.018, 0.024, 0.002], [-0.032, -0.045, -0.088]],
 "forces": [[-1.073, 0.976, 0.622], [-1.456, 1.561, 2.601], [-0.494, -3.732, 0.312], [-2.061, 5.009, -3.623], [0.764, -1.262, 0.88], [1.186, 0.654, -1.897], [-0.48, -0.12, 0.101], [-1.586, -1.833, -1.358], [0.751, -0.001, -0.006], [-0.015, -1.171, -1.94], [0.59, 0.062, -0.428], [1.484, -0.162, 0.242], [0.634, 1.215, 0.42], [0.144, -2.08, 1.829], [1.611, 0.884, 2.247]],
 "work": [[0.034], [0.12], [0.105], [0.321], [-0.048], [0.039], [0.0], [0.039], [-0.013], [0.057], [-0.016], [0.035], [0.054], [0.022], [0.145]]}

Sum of the work: 0.895 eV. Energy above the relaxed shape: 0.900 eV